Computed reaction enthalpies from bond strengths (gas phase, 298.15 K, bond dissociation enthalpies in kcal/mol, ±0.7 kcal/mol):

C#Cc1cc(C=O)c(CCC(C)c2ncns2)c2c[nH]nc12 + chlorine (ClCl) -> C#Cc1cc(C=O)c(CCC(C)c2nc(Cl)ns2)c2c[nH]nc12 + hydrogen chloride (Cl)
Broken: C-H in C#Cc1cc(C=O)c(CCC(C)c2ncns2)c2c[nH]nc12 113.0, Cl-Cl in chlorine (ClCl) 57.8
Formed: C-Cl in C#Cc1cc(C=O)c(CCC(C)c2nc(Cl)ns2)c2c[nH]nc12 94.7, H-Cl in hydrogen chloride (Cl) 103.0
ΔH = 170.8 - 197.7 = -26.9 kcal/mol

C#Cc1cc(CN)cc(SCc2nc[nH]n2)c1N + methane (C) -> methylamine (CN) + C#Cc1cc(C)cc(SCc2nc[nH]n2)c1N
Broken: N-C in C#Cc1cc(CN)cc(SCc2nc[nH]n2)c1N 72.8, C-H in methane (C) 104.7
Formed: N-C in methylamine (CN) 84.2, C-H in C#Cc1cc(C)cc(SCc2nc[nH]n2)c1N 88.7
ΔH = 177.5 - 172.9 = 4.6 kcal/mol

C#Cc1cc(Cl)cnn1 + hydrogen sulfide (S) -> Sc1cc(Cl)cnn1 + acetylene (C#C)
Broken: C-C in C#Cc1cc(Cl)cnn1 133.8, S-H in hydrogen sulfide (S) 90.9
Formed: C-S in Sc1cc(Cl)cnn1 86.2, C-H in acetylene (C#C) 133.2
ΔH = 224.7 - 219.4 = 5.3 kcal/mol